# Geometry, computed (gas phase, Å, at the energy minimum)

## FC=C=Cc1ccncc1, C8H6FN

Rotational constants (GHz): 4.025, 0.625, 0.555

16
FC=C=Cc1ccncc1
N -2.6054 -0.9185 -0.9408
C -0.3037 0.0542 0.3468
C -2.6268 -0.5429 0.3383
C 2.0820 0.6484 0.5237
C -1.4347 -0.8069 -1.5802
C 3.2808 0.6753 0.0134
H -3.5782 -0.6358 0.8456
H 0.7368 0.8817 2.0773
C 0.8826 0.5609 1.0512
H -1.6008 0.2330 2.0584
F 3.7504 1.7483 -0.6524
C -0.2724 -0.3343 -0.9924
H -1.4323 -1.1127 -2.6181
C -1.5175 -0.0551 1.0195
H 3.9965 -0.1302 0.0739
H 0.6425 -0.2655 -1.5641

## FCC=C=C[C@@H]1CO1, C6H7FO

Rotational constants (GHz): 6.605, 0.712, 0.684

15
FCC=C=C[C@@H]1CO1
H -1.5665 3.3326 0.8773
H -2.1883 1.8075 0.1982
H 1.0332 0.1819 -1.6395
C 1.3789 -2.5229 -1.0601
H 1.5514 -3.4744 -0.5742
H 2.1859 -2.1461 -1.6764
H 0.4502 2.0228 1.8036
C -1.5979 2.2501 0.9969
C -0.2206 1.6704 1.0292
C 0.5824 -0.1204 -0.7012
C 0.4393 -1.5725 -0.4632
O 0.0722 -2.3506 -1.6082
F -2.2389 1.9950 2.2035
C 0.1869 0.7796 0.1626
H -0.0684 -1.8531 0.4514